Calculated bond strengths (gas phase, 298.15 K, machine-learned potential, ±0.5 kcal/mol)

CC(=N)OCC(=O)O:

bond: radicals formed, bond dissociation enthalpy (kcal/mol)
- C-O: CC(=N)[O] + [CH2]C(=O)O, 74.0
- C-C: [CH2]OC(C)=N + O=[C]O, 90.0
- C-H: CC(=N)O[CH]C(=O)O + [H] (hydrogen atom), 92.0
- C-H: [CH2]C(=N)OCC(=O)O + [H] (hydrogen atom), 97.2
- C-C: [CH3] (methyl radical) + N=[C]OCC(=O)O, 97.3
- C-O: C[C]=N + [O]CC(=O)O, 99.5
- N-H: CC(=[N])OCC(=O)O + [H] (hydrogen atom), 99.6
- C-O: CC(=N)OC[C]=O + [OH] (hydroxyl radical), 108.9
- O-H: CC(=N)OCC([O])=O + [H] (hydrogen atom), 110.6

NC1CCC1CC=NO:

- N-O: [N]=CCC1CCC1N + [OH] (hydroxyl radical), 61.0
- C-C: NC1[CH]CC1 + [CH2]C=NO, 77.5
- O-H: NC1CCC1CC=N[O] + [H] (hydrogen atom), 84.0
- C-H: NC1CCC1[CH]C=NO + [H] (hydrogen atom), 85.6
- C-N: [NH2] (amino radical) + ON=CCC1[CH]CC1, 89.7
- C-H: N[C]1CCC1CC=NO + [H] (hydrogen atom), 92.1
- C-C: [CH2]C1CCC1N + [CH]=NO, 96.0
- C-H: NC1CC[C]1CC=NO + [H] (hydrogen atom), 99.5
- N-H: [NH]C1CCC1CC=NO + [H] (hydrogen atom), 99.7
- C-H: NC1[CH]CC1CC=NO + [H] (hydrogen atom), 101.0
- C-H: NC1C[CH]C1CC=NO + [H] (hydrogen atom), 101.5
- C-H: NC1CCC1C[C]=NO + [H] (hydrogen atom), 103.7

CS(=O)(=O)c1ccc2cc(C#N)oc2c1:

- C-S: [CH3] (methyl radical) + N#Cc1cc2ccc([S](=O)=O)cc2o1, 72.2
- C-S: C[S](=O)=O + N#Cc1cc2cc[c]cc2o1, 82.3
- C-H: [CH2]S(=O)(=O)c1ccc2cc(C#N)oc2c1 + [H] (hydrogen atom), 104.2
- C-H: CS(=O)(=O)c1c[c]c2cc(C#N)oc2c1 + [H] (hydrogen atom), 114.4
- C-H: CS(=O)(=O)c1[c]cc2cc(C#N)oc2c1 + [H] (hydrogen atom), 115.2
- C-H: CS(=O)(=O)c1[c]c2oc(C#N)cc2cc1 + [H] (hydrogen atom), 117.4
- C-H: CS(=O)(=O)c1ccc2[c]c(C#N)oc2c1 + [H] (hydrogen atom), 121.6
- C-C: CS(=O)(=O)c1ccc2c[c]oc2c1 + [C]#N, 136.3